Geometry (calculated, isolated molecules, Å, at the energy minimum)

**C=C[C@@]1(S(N)(=O)=O)CC[C@H](C(=O)OCNO)CSC1, C10H18N2O5S2**

Rotational constants (GHz): 0.614, 0.175, 0.169

37
C10H18N2O5S2
O 3.143 0.027 2.407
C 0.976 0.937 0.508
H -2.167 -0.599 -1.817
N -4.979 -0.477 1.163
C 1.941 -0.187 0.093
H -3.456 0.458 2.161
H -4.487 1.526 1.170
H 4.747 0.457 -1.909
H -6.616 -0.288 0.241
C -4.005 0.555 1.226
H -4.509 -1.372 1.082
O 1.334 -1.673 2.198
C 3.858 -0.050 -1.565
O -1.882 2.086 1.040
H 0.175 2.686 -0.427
H 1.552 1.670 1.072
S -0.453 -1.595 -0.559
H 4.474 -1.833 1.295
C 3.193 0.409 -0.505
C 0.285 1.632 -0.675
H -0.598 -0.311 -2.564
H 1.404 -0.922 -1.850
C -1.108 1.102 -1.023
C -2.035 1.266 0.169
N 3.517 -2.121 1.156
H 3.564 1.283 0.017
C -1.141 -0.302 -1.617
O -3.078 0.428 0.126
O -5.707 -0.343 -0.063
S 2.449 -0.967 1.648
H -1.529 1.769 -1.785
C 1.300 -1.246 -0.814
H 0.914 1.583 -1.568
H 0.233 0.533 1.194
H 3.303 -2.999 1.607
H 3.551 -0.931 -2.110
H 1.833 -2.191 -0.721

**C=C[C@@]1(S(N)(=O)=O)CCNC1, C6H12N2O2S**

Rotational constants (GHz): 1.338, 0.966, 0.773

23
C6H12N2O2S
H 1.897 1.276 -0.541
H -2.768 0.733 2.119
C -0.891 0.726 1.186
H -0.358 -1.626 -0.935
C 0.175 0.056 -2.265
H 0.316 -1.864 2.602
C -0.509 -0.554 -1.036
S 1.336 -0.722 0.980
N 0.370 1.469 -1.940
O 1.852 0.090 2.040
H -2.598 -0.427 0.695
N 0.494 -1.983 1.616
H -0.484 1.458 1.874
H 1.154 -0.399 -2.414
H -0.405 -0.057 -3.178
C 0.078 0.246 0.142
H 0.615 2.384 -0.051
C -2.151 0.321 1.334
H 0.960 -2.853 1.404
H -0.530 1.934 -1.981
H -1.581 -0.368 -1.092
C 0.820 1.443 -0.554
O 2.209 -1.284 -0.005